# Tautomeric equilibria (calculated, gas phase, 298.15 K, ±2 kJ/mol)

tautomer A: tautomer B, ΔH (A to B) (kJ/mol), ΔG (A to B) (kJ/mol)
FCc1cc(-c2ccc(Cl)cc2)[nH]n1: FCc1cc(-c2ccc(Cl)cc2)n[nH]1, 0, 1
CC(=O)NCOC(=N)CCC#N: CC(O)=NCOC(=N)CCC#N, 57, 60
CC(=O)NCOC(=N)CCC#N: C=C(O)NCOC(=N)CCC#N, 105, 105
CC(C)(C)c1cc(=O)[nH]c(=O)[nH]1: CC(C)(C)C1=NC(=O)N=C(O)C1, 122, 121
CC(C)(C)c1cc(=O)[nH]c(=O)[nH]1: CC(C)(C)C1=NC(O)=NC(=O)C1, 121, 120
CC(C)(C)c1cc(=O)[nH]c(=O)[nH]1: CC(C)(C)c1cc(O)[nH]c(=O)n1, 84, 83
CC(C)(C)c1cc(=O)[nH]c(=O)[nH]1: CC(C)(C)c1cc(=O)[nH]c(O)n1, 41, 42